## Calculated conformers of c1cncc(CCC[C@H]2CCS[C@@H]3CCCC[C@@H]23)c1 (isolated molecules, atoms numbered as in the SMILES, hydrogens last, machine-learned potential, ±0.1 kcal/mol)

conformer	shape	energy above the lowest (kcal/mol)
1	C4-C5-C6-C7 108°; C5-C6-C7-C8 -62°; C6-C7-C8-C9 170°; C7-C8-C9-C10 57°; C8 on C9 axial; C14 on C13 equatorial; C17 on C18 equatorial; S12 on C13 equatorial; C9 on C18 equatorial	0.00
2	C4-C5-C6-C7 63°; C5-C6-C7-C8 55°; C6-C7-C8-C9 56°; C7-C8-C9-C10 55°; C8 on C9 axial; C14 on C13 equatorial; C17 on C18 equatorial; S12 on C13 equatorial; C9 on C18 equatorial	0.11
3	C4-C5-C6-C7 -101°; C5-C6-C7-C8 63°; C6-C7-C8-C9 -179°; C7-C8-C9-C10 130°; C8 on C9 axial; C14 on C13 equatorial; C17 on C18 equatorial; S12 on C13 equatorial; C9 on C18 equatorial	1.12
4	C4-C5-C6-C7 90°; C5-C6-C7-C8 179°; C6-C7-C8-C9 177°; C7-C8-C9-C10 132°; C8 on C9 axial; C14 on C13 equatorial; C17 on C18 equatorial; S12 on C13 equatorial; C9 on C18 equatorial	1.32
5	C4-C5-C6-C7 177°; C5-C6-C7-C8 -180°; C6-C7-C8-C9 171°; C7-C8-C9-C10 55°; C8 on C9 axial; C14 on C13 equatorial; C17 on C18 equatorial; S12 on C13 equatorial; C9 on C18 equatorial	1.43